Bond dissociation enthalpy by substituent, computed (isolated molecules, 298.15 K, ±1.9 kJ/mol)

substituent: molecule | product | bond dissociation enthalpy (kJ/mol)
hydroxy: C#CCCC(O)C#N | C#CCC[CH]O + [C]#N | 473
4-cyanophenyl: C#CCCC(C#N)c1ccc(C#N)cc1 | C#CCC[CH]c1ccc(C#N)cc1 + [C]#N | 446
isopropyl: C#CCCC(C#N)C(C)C | C#CCC[CH]C(C)C + [C]#N | 507
H: C#CCCCC#N | C#CCC[CH2] + [C]#N | 509
methylthio: C#CCCC(C#N)SC | C#CCC[CH]SC + [C]#N | 468
4-aminophenyl: C#CCCC(C#N)c1ccc(N)cc1 | C#CCC[CH]c1ccc(N)cc1 + [C]#N | 452

acetoxy: CC(=O)OCNS(=O)(=O)CCN | CC(=O)OCN[S](=O)=O + [CH2]CN | 311
dimethylamino: CN(C)CNS(=O)(=O)CCN | CN(C)CN[S](=O)=O + [CH2]CN | 315
nitro: NCCS(=O)(=O)NC[N+](=O)[O-] | [CH2]CN + O=[N+]([O-])CN[S](=O)=O | 322
methylthio: CSCNS(=O)(=O)CCN | CSCN[S](=O)=O + [CH2]CN | 318
amino: NCCS(=O)(=O)NCN | [CH2]CN + NCN[S](=O)=O | 317
acetamido: CC(=O)NCNS(=O)(=O)CCN | CC(=O)NCN[S](=O)=O + [CH2]CN | 320
aminomethyl: NCCNS(=O)(=O)CCN | NCCN[S](=O)=O + [CH2]CN | 313
isopropyl: CC(C)CNS(=O)(=O)CCN | CC(C)CN[S](=O)=O + [CH2]CN | 312
formyl: NCCS(=O)(=O)NCC=O | [CH2]CN + O=CCN[S](=O)=O | 317
phenyl: NCCS(=O)(=O)NCc1ccccc1 | [CH2]CN + O=[S](=O)NCc1ccccc1 | 317
benzyl: NCCS(=O)(=O)NCCc1ccccc1 | [CH2]CN + O=[S](=O)NCCc1ccccc1 | 318
acetyl: CC(=O)CNS(=O)(=O)CCN | CC(=O)CN[S](=O)=O + [CH2]CN | 328
cyano: N#CCNS(=O)(=O)CCN | N#CCN[S](=O)=O + [CH2]CN | 340
ethynyl: C#CCNS(=O)(=O)CCN | C#CCN[S](=O)=O + [CH2]CN | 327
carbamoyl: NCCS(=O)(=O)NCC(N)=O | [CH2]CN + NC(=O)CN[S](=O)=O | 323
fluoro: NCCS(=O)(=O)NCF | [CH2]CN + O=[S](=O)NCF | 322
methoxy: COCNS(=O)(=O)CCN | COCN[S](=O)=O + [CH2]CN | 316
methoxycarbonyl: COC(=O)CNS(=O)(=O)CCN | COC(=O)CN[S](=O)=O + [CH2]CN | 329
vinyl: C=CCNS(=O)(=O)CCN | C=CCN[S](=O)=O + [CH2]CN | 315
carboxy: NCCS(=O)(=O)NCC(=O)O | [CH2]CN + O=C(O)CN[S](=O)=O | 330

chloro: CC(Cl)CCCl | [CH2]C(Cl)CCCl + [H] | 426
phosphono: CC(CCCl)P(=O)(O)O | [CH2]C(CCCl)P(=O)(O)O + [H] | 423
amino: CC(N)CCCl | [CH2]C(N)CCCl + [H] | 427
methoxy: COC(C)CCCl | [CH2]C(CCCl)OC + [H] | 427
mercapto: CC(S)CCCl | [CH2]C(S)CCCl + [H] | 422
phenyl: CC(CCCl)c1ccccc1 | [CH2]C(CCCl)c1ccccc1 + [H] | 425
diazomethyl: CC(C=[N+]=[N-])CCCl | [CH2]C(C=[N+]=[N-])CCCl + [H] | 427
vinyl: C=CC(C)CCCl | [CH2]C(C=C)CCCl + [H] | 427
H: CCCCCl | [CH2]CCCCl + [H] | 424
acetoxy: CC(=O)OC(C)CCCl | [CH2]C(CCCl)OC(C)=O + [H] | 431
methylsulfonyl: CC(CCCl)S(C)(=O)=O | [CH2]C(CCCl)S(C)(=O)=O + [H] | 421
acetyl: CC(=O)C(C)CCCl | [CH2]C(CCCl)C(C)=O + [H] | 424
acetamido: CC(=O)NC(C)CCCl | [CH2]C(CCCl)NC(C)=O + [H] | 427
carboxy: CC(CCCl)C(=O)O | [CH2]C(CCCl)C(=O)O + [H] | 428
trifluoromethyl: CC(CCCl)C(F)(F)F | [CH2]C(CCCl)C(F)(F)F + [H] | 430
methoxycarbonyl: COC(=O)C(C)CCCl | [CH2]C(CCCl)C(=O)OC + [H] | 428
methylperoxy: COOC(C)CCCl | [CH2]C(CCCl)OOC + [H] | 432
peroxycarboxy: CC(CCCl)C(=O)OO | [CH2]C(CCCl)C(=O)OO + [H] | 429
isopropyl: CC(C)C(C)CCCl | [CH2]C(CCCl)C(C)C + [H] | 423
methyl: CC(C)CCCl | [CH2]C(C)CCCl + [H] | 426